## Computed geometry and vibrations (isolated molecules, Å, at the energy minimum)

### CO[C@H]1CCC[C@H](OC[C@H]2CCc3nc[nH]c32)CCO1, C15H24N2O3

Harmonic vibrations (cm^-1): 18, 30, 36, 65, 84, 96, 114, 149, 159, 183, 192, 208, 225, 235, 252, 288, 313, 321, 362, 388, 416, 460, 478, 492, 506, 537, 546, 556, 612, 656, 669, 679, 707, 742, 779, 817, 819, 858, 860, 886, 897, 926, 960, 965, 969, 992, 997, 1008, 1031, 1050, 1060, 1082, 1090, 1098, 1116, 1125, 1135, 1143, 1147, 1162, 1184, 1187, 1194, 1204, 1225, 1228, 1247, 1249, 1258, 1278, 1284, 1295, 1298, 1309, 1322, 1333, 1348, 1355, 1367, 1386, 1392, 1397, 1399, 1403, 1409, 1420, 1431, 1437, 1474, 1479, 1481, 1488, 1490, 1495, 1498, 1503, 1513, 1519, 1521, 1529, 1531, 1644, 2967, 2979, 3008, 3014, 3015, 3025, 3030, 3032, 3043, 3046, 3048, 3056, 3060, 3068, 3079, 3086, 3093, 3094, 3105, 3110, 3112, 3146, 3255, 3674
Zero-point energy: 10.532 eV
Entropy at 298.15 K (vibrations below 60 cm^-1 counted as 60): 585.7 J/(mol K)
Rotational constants (GHz): 0.905, 0.130, 0.119

44
C15H24N2O3
H 3.568 0.724 -0.158
H -0.392 0.115 2.521
C -5.464 -0.265 2.504
H -3.270 1.770 0.603
H -2.802 -2.893 1.799
C 3.115 0.242 -1.029
O -4.526 -1.077 1.822
H -0.851 1.938 1.008
H 0.946 -0.841 1.929
C 2.469 2.781 -3.591
H -2.458 -1.791 0.497
C -1.237 1.166 0.339
H -0.398 -2.722 1.428
C -0.270 -0.008 0.380
O -2.786 0.447 2.069
C -0.112 -0.626 1.775
H -6.449 -0.559 2.154
C 3.734 1.137 -3.164
H 1.288 2.599 -1.821
H 2.094 -1.202 0.209
H -3.113 0.116 0.046
H -5.401 -0.423 3.584
C -2.360 -1.922 1.575
H 3.585 -1.577 -2.104
H -3.168 -1.000 3.358
C -0.891 -1.926 1.991
H 1.979 3.619 -4.057
C 2.877 1.223 -2.118
H 1.402 -0.998 -1.414
O 0.970 0.522 -0.089
C -2.676 0.861 0.711
H 4.852 -0.610 -3.823
N 2.061 2.288 -2.380
C 4.131 -0.704 -1.741
H -5.301 0.793 2.295
H 4.896 -1.061 -1.054
H -0.597 -0.779 -0.333
N 3.488 2.116 -4.097
C 1.860 -0.467 -0.570
H 5.726 0.455 -2.731
C 4.740 0.049 -2.963
C -3.213 -0.880 2.269
H -1.232 1.575 -0.674
H -0.816 -2.206 3.044

### CO[C@H]1CCC[C@@H](OC[C@@H]2CCc3nc[nH]c32)CCO1, C15H24N2O3

Harmonic vibrations (cm^-1): 18, 28, 38, 59, 84, 98, 108, 152, 164, 172, 192, 194, 229, 243, 252, 285, 305, 339, 356, 398, 418, 440, 476, 487, 498, 539, 547, 561, 615, 660, 669, 679, 707, 742, 779, 814, 816, 858, 872, 889, 910, 927, 942, 962, 967, 979, 1001, 1028, 1033, 1051, 1054, 1082, 1089, 1113, 1119, 1120, 1134, 1138, 1144, 1170, 1182, 1186, 1189, 1220, 1222, 1227, 1247, 1259, 1261, 1278, 1284, 1295, 1298, 1311, 1323, 1341, 1350, 1362, 1380, 1383, 1386, 1396, 1402, 1408, 1411, 1421, 1427, 1439, 1474, 1481, 1481, 1485, 1490, 1492, 1496, 1504, 1513, 1521, 1522, 1524, 1529, 1644, 2920, 2966, 2976, 3014, 3016, 3023, 3027, 3031, 3032, 3044, 3048, 3054, 3057, 3068, 3084, 3086, 3093, 3098, 3101, 3112, 3113, 3151, 3257, 3674
Zero-point energy: 10.528 eV
Entropy at 298.15 K (vibrations below 60 cm^-1 counted as 60): 586.6 J/(mol K)
Rotational constants (GHz): 0.964, 0.130, 0.119

44
C15H24N2O3
C -0.653 2.516 1.461
H -1.045 -0.090 0.413
H -0.320 -2.203 0.077
H -1.564 2.086 1.886
N 3.121 -4.384 2.231
H 1.399 -4.373 -2.055
H -1.141 5.670 -0.589
C 3.247 -3.141 2.653
C -0.148 0.424 0.040
H -2.379 0.300 -1.854
C -2.185 5.501 -0.849
C 1.647 -2.716 -0.616
H 3.680 -2.844 3.592
C 0.332 1.424 1.081
O -0.960 3.344 0.350
H 2.943 -5.559 -0.634
C 1.258 -4.180 -0.994
C 2.079 -5.159 -0.100
H 2.694 -1.229 1.874
C 2.261 -2.953 0.714
H -2.818 5.807 -0.012
H 0.099 1.997 -1.405
H -2.017 1.872 -2.537
O 0.896 -0.545 -0.053
C -2.756 1.911 -0.525
C -2.306 3.293 -0.090
C -1.926 1.270 -1.633
H 1.246 1.888 0.704
C 0.456 -1.783 -0.576
H -2.784 1.263 0.352
H 1.476 -6.005 0.225
N 2.750 -2.225 1.763
H -3.789 2.012 -0.859
O -2.419 4.142 -1.177
H -0.031 0.395 -2.095
H -2.445 6.083 -1.728
H -0.205 3.146 2.231
H 2.377 -2.307 -1.321
H 0.028 -1.660 -1.578
H -2.948 3.651 0.733
C -0.440 1.055 -1.329
H 0.593 0.874 1.990
C 2.498 -4.253 1.013
H 0.197 -4.315 -0.775

### COC(=O)CC[C@H](C)Cc1ccccc1, C13H18O2

Harmonic vibrations (cm^-1): 18, 24, 34, 51, 77, 98, 153, 171, 191, 225, 244, 259, 298, 341, 361, 407, 412, 417, 480, 542, 586, 604, 629, 668, 712, 756, 816, 825, 858, 860, 891, 923, 931, 934, 988, 993, 1004, 1015, 1019, 1050, 1057, 1080, 1123, 1134, 1158, 1172, 1186, 1199, 1205, 1216, 1228, 1235, 1249, 1276, 1318, 1334, 1358, 1370, 1385, 1400, 1410, 1420, 1470, 1478, 1482, 1486, 1494, 1496, 1503, 1509, 1515, 1533, 1632, 1654, 1793, 3021, 3024, 3027, 3043, 3052, 3065, 3070, 3083, 3100, 3112, 3118, 3147, 3167, 3169, 3180, 3184, 3193, 3206
Zero-point energy: 7.773 eV
Entropy at 298.15 K (vibrations below 60 cm^-1 counted as 60): 524.2 J/(mol K)
Rotational constants (GHz): 1.236, 0.251, 0.230

33
C13H18O2
H 4.159 -2.950 -1.673
C 3.580 -2.471 -0.895
H -2.537 -0.949 -1.065
H -2.485 1.570 -1.326
H -0.428 -2.427 -0.882
H 0.972 0.080 -1.846
H 5.298 -1.923 0.271
H 3.954 -0.841 2.047
C -0.113 0.141 -1.768
C -2.345 1.972 0.752
H -0.399 1.175 -1.962
C 2.079 -1.254 1.094
C -2.112 -0.313 -0.283
O -2.541 3.265 0.442
C 1.423 -1.826 0.001
C 3.464 -1.286 1.192
C 2.191 -2.434 -0.989
H -1.201 4.100 1.791
C 4.220 -1.896 0.195
H -2.399 -0.747 0.676
H -0.518 -2.084 0.840
C -0.589 -0.333 -0.400
H -2.460 5.165 1.106
C -0.075 -1.747 -0.101
C -2.246 4.180 1.503
H 1.698 -2.884 -1.841
H -2.870 3.970 2.368
H 1.495 -0.782 1.875
C -2.734 1.072 -0.391
H -0.181 0.332 0.366
O -1.935 1.606 1.825
H -3.824 1.000 -0.367
H -0.543 -0.481 -2.557

### C=CC/N=C/CF, C5H8FN

Harmonic vibrations (cm^-1): 42, 80, 128, 136, 287, 331, 406, 500, 519, 665, 852, 938, 942, 992, 1022, 1026, 1057, 1085, 1135, 1191, 1257, 1263, 1314, 1345, 1366, 1419, 1464, 1492, 1507, 1696, 1733, 2994, 3031, 3061, 3063, 3139, 3145, 3172, 3239
Zero-point energy: 3.350 eV
Entropy at 298.15 K (vibrations below 60 cm^-1 counted as 60): 370.0 J/(mol K)
Rotational constants (GHz): 9.965, 0.922, 0.909

15
C5H8FN
N -0.181 0.693 0.528
C 1.875 1.078 1.702
F 2.217 0.645 2.975
H -2.122 0.021 0.419
C -1.230 -0.092 -1.507
H 2.772 1.019 1.085
H 0.923 -0.881 1.314
H -1.425 0.907 -1.876
H -0.929 -1.280 0.245
C 0.800 0.196 1.155
C -1.157 -0.240 -0.019
H -0.862 -2.106 -2.000
C -1.068 -1.104 -2.355
H -1.140 -0.961 -3.423
H 1.528 2.106 1.757

### C1C[C@H]2OCOC[C@@H]2CN1, C7H13NO2

Harmonic vibrations (cm^-1): 142, 148, 252, 306, 322, 357, 396, 425, 445, 495, 532, 601, 690, 788, 812, 880, 906, 944, 956, 998, 1006, 1045, 1086, 1087, 1117, 1128, 1147, 1158, 1197, 1204, 1231, 1252, 1280, 1301, 1322, 1331, 1346, 1364, 1369, 1387, 1402, 1413, 1424, 1441, 1486, 1494, 1500, 1502, 1508, 1520, 2934, 2952, 2977, 3016, 3030, 3034, 3040, 3082, 3092, 3100, 3108, 3153, 3513
Zero-point energy: 5.609 eV
Entropy at 298.15 K (vibrations below 60 cm^-1 counted as 60): 367.4 J/(mol K)
Rotational constants (GHz): 2.655, 1.083, 0.820

23
C7H13NO2
H 2.623 0.134 2.094
H -2.591 -1.201 -0.445
H 1.354 1.331 1.917
C -0.773 0.531 -2.492
H -0.666 0.448 -3.568
H -1.285 -1.247 1.954
H -2.325 0.554 -0.396
C 1.788 0.260 0.099
O -1.693 -0.446 -2.092
H -1.153 1.524 -2.209
H 2.468 1.033 -0.265
O 0.498 0.349 -1.931
C -0.552 -0.600 0.021
H -0.162 -1.586 -0.249
C -0.621 -0.487 1.540
H 0.036 1.439 -0.253
H 1.023 -1.556 2.062
H 2.189 -0.709 -0.208
C 1.660 0.323 1.623
C -1.883 -0.410 -0.684
N 0.684 -0.609 2.182
C 0.421 0.439 -0.515
H -1.038 0.487 1.816